Conformers (computed, gas phase, atoms numbered as in the SMILES, hydrogens last, ±0.4 kJ/mol)

NN/C(=N\O)[C@@H]1C[C@](C#CC(=O)O)(Sc2cncnc2)CCO1

conformer: shape | energy above the lowest (kJ/mol)
1: H24-N1-N2-C3 78°; N1-N2-C3-N4 -34°; C3-N4-O5-H27 -178°; N2-C3-C6-C7 80°; C10-C11-O13-H31 180°; C3 on C6 equatorial; C9 on C8 axial; S14 on C8 equatorial | 0.0
2: H24-N1-N2-C3 -95°; N1-N2-C3-N4 156°; C3-N4-O5-H27 -175°; N2-C3-C6-C7 -64°; C10-C11-O13-H31 179°; C3 on C6 equatorial; C9 on C8 axial; S14 on C8 equatorial | 2.9
3: H24-N1-N2-C3 -117°; N1-N2-C3-N4 162°; C3-N4-O5-H27 180°; N2-C3-C6-C7 74°; C10-C11-O13-H31 -1°; C3 on C6 equatorial; C9 on C8 axial; S14 on C8 equatorial; hydrogen bond O13-H···N19 2.05 Å | 5.5
4: H24-N1-N2-C3 -32°; N1-N2-C3-N4 161°; C3-N4-O5-H27 -179°; N2-C3-C6-C7 -163°; C10-C11-O13-H31 179°; hydrogen bond N1-H···O23 2.19 Å | 8.7
5: H24-N1-N2-C3 53°; N1-N2-C3-N4 -163°; C3-N4-O5-H27 177°; N2-C3-C6-C7 178°; C10-C11-O13-H31 -180° | 19.6

NN/C(=N/O)[C@@H]1CCC[C@@H]2[C@@H]1CCN[C@H]2F

1: H17-N1-N2-C3 -87°; N1-N2-C3-N4 12°; C3-N4-O5-H20 -176°; N2-C3-C6-C7 85° | 0.0
2: H17-N1-N2-C3 -26°; N1-N2-C3-N4 -13°; C3-N4-O5-H20 177°; N2-C3-C6-C7 57° | 1.2
3: H17-N1-N2-C3 26°; N1-N2-C3-N4 11°; C3-N4-O5-H20 -177°; N2-C3-C6-C7 -96°; C3 on C6 axial; C15 on C10 equatorial; C12 on C11 equatorial; C9 on C10 equatorial; C6 on C11 equatorial; F16 on C15 equatorial | 9.0
4: H17-N1-N2-C3 -27°; N1-N2-C3-N4 -12°; C3-N4-O5-H20 -179°; N2-C3-C6-C7 -119° | 12.0
5: H17-N1-N2-C3 87°; N1-N2-C3-N4 -15°; C3-N4-O5-H20 175°; N2-C3-C6-C7 43° | 12.3